Geometry, calculated (gas phase, Å, at the energy minimum):

40
C13H23NO3
H -1.9719 0.5096 -2.3451
C 1.1022 0.8571 -3.1443
H -0.4711 -1.4732 4.2794
C -0.0637 0.7812 -2.1787
C 0.0402 -0.4542 -1.2671
H -0.5765 -2.3104 0.3803
C -1.7919 -1.2844 1.8130
H -1.8653 -3.3637 2.3362
C 0.7236 -2.4545 2.7707
O -0.1140 1.9060 -1.3218
H 0.1970 2.1837 -4.5734
C -0.5029 -2.3840 3.6760
H 1.5584 -1.5334 1.0258
O 0.5884 -1.4744 -1.6421
H 0.8959 4.2868 -3.4709
N -0.6046 -0.3213 -0.0846
H 2.0193 0.7858 -2.5579
O -1.2427 0.6868 -2.9470
H -1.1207 3.1927 -2.5870
H -1.8233 -0.3137 2.3176
H -0.4950 -3.2201 4.3765
C 0.7510 -1.3288 1.7328
H 1.9531 2.2469 -4.5525
H 1.0603 -0.0097 -3.7985
H -2.6832 -1.3461 1.1868
C -0.5567 -1.3643 0.9251
C 1.0210 0.0323 2.3678
H 0.7189 -3.4149 2.2472
C 1.0701 2.1686 -3.9188
C -0.1884 3.1540 -2.0192
C -1.7855 -2.4018 2.8515
H -0.2196 3.9124 -1.2407
H -2.6591 -2.3161 3.4987
C 0.9974 3.3371 -2.9435
H 0.2392 0.3283 3.0672
H 1.9606 0.0057 2.9196
H 1.1073 0.8108 1.6098
H -0.8181 0.6234 0.1927
H 1.6386 -2.4237 3.3655
H 1.9116 3.3835 -2.3474
SMILES: C[C@H]1CCCC[C@H]1NC(=O)[C@]1(O)CCCCO1

40
C13H23NO3
H 0.4577 -3.1013 0.3813
C -1.2377 -0.8380 0.6318
H 0.5939 -2.1886 -1.1155
H 3.4788 3.1446 -2.9210
H 0.2131 -0.1747 -0.8075
O -1.2612 1.9591 0.9380
H -0.6918 -0.1951 2.5966
O -0.0478 3.5906 -0.7167
H -2.7147 -1.5740 2.8498
C -1.7506 -2.0802 2.7446
H -1.8479 -1.8106 -1.1618
H 3.2967 1.5434 -2.2067
C 1.4551 2.4609 -2.7928
C 1.8725 2.3696 0.0319
N -0.3558 0.1116 -0.0288
H 2.5087 4.1920 -0.9028
C -2.3761 -3.0420 0.5085
C -0.7712 -1.1370 2.0538
H -0.8083 3.5763 -0.1158
H -1.0115 -3.9302 1.9292
H -2.4907 -3.9605 -0.0702
H -1.4036 -2.3108 3.7521
H 3.8360 3.1509 -0.4028
C -0.0770 -2.8097 -0.5210
H 0.2267 -1.5817 2.0251
H 2.2362 1.3492 0.1731
C 2.8403 3.1541 -0.8461
C 2.8660 2.5471 -2.2445
H 1.0339 3.4586 -2.9321
H -3.3582 -2.5619 0.5397
H -0.2694 -3.7135 -1.0989
C -1.3976 -2.1069 -0.2100
H 1.7573 2.8302 1.0126
H -2.6926 -3.9965 2.4119
C -1.9439 -3.3603 1.9379
C -0.4701 1.4313 0.1654
H -2.2166 -0.3555 0.7042
H 1.4196 1.9303 -3.7412
C 0.4988 2.3086 -0.6362
O 0.6031 1.7205 -1.9150
SMILES: C[C@H]1CCCC[C@H]1NC(=O)[C@@]1(O)CCCCO1

38
C11H22N2O2S
H -2.0887 -2.4755 -1.6680
H 2.2021 -0.7210 -2.6340
H -4.1671 -1.3991 1.5017
C -2.0916 -2.2905 -0.5958
N 0.2741 -0.4483 0.7759
H -1.1951 -2.7366 -0.1720
C 1.6457 1.4830 1.4676
C 2.4599 2.6780 0.9885
H 0.7623 0.2761 -2.4441
H 4.0926 3.0961 -0.3670
O -1.6596 1.0418 1.4171
O -1.5479 -1.3280 2.1686
C 3.5269 2.2369 -0.0050
H 0.8674 -1.2855 -1.6238
C 2.8932 1.4939 -1.1738
H 0.8512 1.7925 2.1465
H -3.9339 -3.4481 -0.6435
N -3.5467 -0.4854 -0.3281
H 3.6572 1.1638 -1.8802
C -3.3888 -2.8169 0.0539
H 0.7540 -1.0310 1.4489
H 1.7923 3.3985 0.5072
H -5.2441 -1.6393 0.1169
H 2.2353 2.1779 -1.7214
H 2.2993 0.7958 2.0169
H -3.1708 -3.4025 0.9426
H 2.9116 3.1864 1.8406
H 0.3013 1.3732 -0.1970
C 2.0707 0.2854 -0.7265
H 2.7461 -0.4197 -0.2252
C -4.2027 -1.5653 0.4229
S -1.3075 -0.3275 1.1692
H -3.7302 0.4358 0.0480
H -1.6269 -0.2007 -1.1354
C 1.4371 -0.4078 -1.9238
C -2.1416 -0.7842 -0.3702
C 1.0244 0.7208 0.3017
H 4.2387 1.5770 0.5001
SMILES: C[C@H]1CCCC[C@@H]1NS(=O)(=O)[C@H]1CCCN1